**Computed geometry (gas phase, Å, at the energy minimum)**

29
C10H16O2Si
H 0.589 3.652 -1.668
C 1.038 1.697 -1.132
C 2.251 -3.325 0.349
C -3.135 2.609 0.295
H -4.003 2.228 0.803
H -1.647 0.912 0.278
H -1.320 -1.720 -0.548
H -3.631 4.716 -0.258
H 1.892 -0.759 -1.608
O 0.668 0.537 -0.542
H 1.504 -1.125 2.632
C -1.912 1.922 0.025
H 2.581 -0.141 -0.103
H -1.077 -3.358 0.064
C -1.109 2.808 -0.637
C -0.603 -2.539 -0.480
C 0.592 -1.431 2.117
H 3.178 -2.991 0.817
C 0.223 2.760 -1.183
H 2.032 1.720 -1.559
H -0.397 -2.887 -1.493
O -1.766 3.998 -0.790
C 1.657 -0.501 -0.570
C -2.990 3.855 -0.218
H 0.133 -2.233 2.697
Si 0.956 -1.981 0.374
H 1.905 -4.206 0.892
H 2.482 -3.636 -0.670
H -0.091 -0.581 2.114

Structure: C[Si](C)(C)CO/C=C\c1ccco1